## Calculated tautomers (gas phase, 298.15 K, from a machine-learned potential, ±0.018 eV)

tautomer A	tautomer B	ΔH (A to B) (eV)	ΔG (A to B) (eV)	B at equilibrium (%)
CSC(=O)C(=O)C(C)=O	C=C(O)C(=O)C(=O)SC	0.092	0.161	<1